Molecules relaxed and distorted, calculated positions (Å). Atoms in the order of the SMILES, hydrogens last

O=C(O)CCC(=S)c1ccc(C(F)(F)F)cc1:

Relaxed:
atom x y z
O1 -0.345 1.226 2.807
C2 0.726 1.686 3.112
O3 1.075 1.936 4.386
C4 1.814 2.065 2.147
C5 1.472 1.618 0.738
C6 1.473 0.118 0.539
S7 2.590 -0.845 1.232
C8 0.445 -0.434 -0.370
C9 0.782 -1.418 -1.303
C10 -0.180 -1.935 -2.158
C11 -1.494 -1.495 -2.061
C12 -2.541 -2.016 -2.999
F13 -3.708 -2.220 -2.378
F14 -2.182 -3.172 -3.565
F15 -2.782 -1.151 -3.996
C16 -1.849 -0.534 -1.119
C17 -0.880 0.008 -0.288
H18 0.323 1.672 4.933
H19 1.932 3.149 2.191
H20 2.750 1.625 2.488
H21 0.512 2.032 0.438
H22 2.217 2.016 0.044
H23 1.804 -1.764 -1.355
H24 0.088 -2.681 -2.892
H25 -2.878 -0.214 -1.034
H26 -1.159 0.731 0.465

0.298 eV higher:
atom x y z
O1 -0.386 1.220 2.816
C2 0.727 1.704 3.143
O3 1.056 1.932 4.369
C4 1.825 2.078 2.157
C5 1.445 1.627 0.734
C6 1.476 0.120 0.539
S7 2.606 -0.836 1.229
C8 0.438 -0.399 -0.352
C9 0.796 -1.409 -1.282
C10 -0.165 -1.929 -2.156
C11 -1.509 -1.503 -2.062
C12 -2.559 -2.020 -2.986
F13 -3.724 -2.219 -2.380
F14 -2.198 -3.161 -3.583
F15 -2.804 -1.162 -3.986
C16 -1.852 -0.532 -1.115
C17 -0.875 0.015 -0.300
H18 0.348 1.663 4.948
H19 1.919 3.159 2.184
H20 2.757 1.621 2.476
H21 0.517 2.046 0.450
H22 2.210 2.022 0.029
H23 1.800 -1.753 -1.334
H24 0.036 -2.728 -2.869
H25 -2.903 -0.231 -1.045
H26 -1.158 0.735 0.488

C=C(F)/C=C/OC:

Relaxed:
atom x y z
C1 0.505 1.211 2.444
C2 -0.347 0.895 1.472
F3 -1.635 1.285 1.585
C4 -0.057 0.157 0.259
C5 -1.007 -0.101 -0.653
O6 -0.858 -0.773 -1.809
C7 0.444 -1.255 -2.086
H8 0.176 1.765 3.307
H9 1.535 0.904 2.367
H10 0.963 -0.171 0.137
H11 -2.024 0.232 -0.520
H12 0.384 -1.762 -3.043
H13 1.156 -0.431 -2.147
H14 0.767 -1.957 -1.316

6.391 eV higher:
atom x y z
C1 0.509 1.113 2.452
C2 -0.415 0.835 1.698
F3 -1.701 1.286 1.667
C4 0.047 0.178 0.091
C5 -1.069 -0.116 -0.648
O6 -0.710 -0.717 -1.881
C7 0.291 -1.369 -2.111
H8 0.295 1.747 3.141
H9 1.453 0.866 2.435
H10 0.931 -0.235 0.264
H11 -1.992 0.155 -0.326
H12 0.337 -1.580 -2.964
H13 1.131 -0.557 -2.291
H14 0.949 -1.997 -1.437

N#C[C@@H]1C(=O)N[C@H]1CC(=O)O:

0.728 eV higher:
atom x y z
N1 -0.006 2.492 3.025
C2 -0.151 2.139 1.945
C3 -0.257 1.513 0.627
C4 -1.811 1.178 0.149
O5 -2.761 1.884 0.027
N6 -1.383 -0.102 -0.042
C7 -0.013 0.050 0.400
C8 0.988 -0.342 -0.570
C9 0.847 -1.857 -0.914
O10 -0.042 -2.539 -0.509
O11 1.862 -2.257 -1.621
H12 0.242 2.206 -0.128
H13 -2.066 -0.884 -0.244
H14 0.067 -0.498 1.296
H15 1.996 -0.119 -0.189
H16 0.950 0.214 -1.448
H17 1.676 -3.147 -1.853

Relaxed:
atom x y z
N1 -0.011 2.499 3.028
C2 -0.148 2.098 1.953
C3 -0.310 1.562 0.615
C4 -1.774 1.250 0.168
O5 -2.773 1.893 0.047
N6 -1.446 -0.056 -0.044
C7 -0.073 0.034 0.447
C8 0.986 -0.369 -0.551
C9 0.860 -1.825 -0.911
O10 -0.037 -2.544 -0.554
O11 1.863 -2.234 -1.701
H12 0.221 2.174 -0.111
H13 -2.005 -0.866 -0.255
H14 0.068 -0.476 1.398
H15 1.987 -0.187 -0.158
H16 0.890 0.211 -1.471
H17 1.699 -3.165 -1.901